# Calculated tautomeric equilibria (gas phase, 298.15 K, machine-learned potential, ±1.7 kJ/mol)

tautomer A,tautomer B,ΔH (A to B) (kJ/mol),ΔG (A to B) (kJ/mol)
O=CC1CCNC1,OC=C1CCNC1,31.9,33.1
CC(=S)OCS,C=C(S)OCS,67.5,66.6
CC(C)C(=O)CCC=O,CC(C)C(=O)CC=CO,30.0,33.2
CC(C)C(=O)CCC=O,CC(C)C(O)=CC=CO,68.8,72.4
CC(C)C(=O)CCC=O,CC(C)=C(O)CCC=O,45.4,46.1
CC(C)C(=O)CCC=O,CC(C)C(O)=CCC=O,42.1,44.5